Electron affinities of radicals, calculated (gas phase, 298.15 K, from a machine-learned potential, ±0.02 eV):

{"radical": "CSC(=O)C(=O)[CH]F", "anion": "CSC(=O)C(=O)[CH-]F", "electron_affinity_ev": 2.570}
{"radical": "CSC(=O)C(=O)[CH]c1ccccc1", "anion": "CSC(=O)C(=O)[CH-]c1ccccc1", "electron_affinity_ev": 2.662}